Conformers, calculated (gas phase, atoms numbered as in the SMILES, hydrogens last, ±0.1 kcal/mol)

N#CC[C@@H](O)/C=C\C(=O)c1ccc(N)cc1

| conformer | shape | energy above the lowest (kcal/mol) |
| --- | --- | --- |
| 1 | C2-C3-C4-O5 -180°; C3-C4-O5-H20 -171°; C3-C4-C6-C7 166°; C6-C7-C8-O9 28°; C7-C8-C10-C11 -170°; hydrogen bond O5-H···O9 1.94 Å | 0.00 |
| 2 | C2-C3-C4-O5 -179°; C3-C4-O5-H20 -171°; C3-C4-C6-C7 168°; C6-C7-C8-O9 26°; C7-C8-C10-C11 14°; hydrogen bond O5-H···O9 1.92 Å | 0.07 |
| 3 | C2-C3-C4-O5 -67°; C3-C4-O5-H20 -170°; C3-C4-C6-C7 163°; C6-C7-C8-O9 26°; C7-C8-C10-C11 10°; hydrogen bond O5-H···O9 1.96 Å | 1.04 |
| 4 | C2-C3-C4-O5 175°; C3-C4-O5-H20 67°; C3-C4-C6-C7 -88°; C6-C7-C8-O9 14°; C7-C8-C10-C11 17°; hydrogen bond O5-H···O9 1.79 Å | 1.27 |
| 5 | C2-C3-C4-O5 -67°; C3-C4-O5-H20 -177°; C3-C4-C6-C7 92°; C6-C7-C8-O9 -23°; C7-C8-C10-C11 169° | 2.45 |

CC(=O)NCOC(=O)OCC(F)F

| conformer | shape | energy above the lowest (kcal/mol) |
| --- | --- | --- |
| 1 | C1-C2-N4-C5 -176°; C2-N4-C5-O6 92°; N4-C5-O6-C7 68°; C5-O6-C7-O8 -1°; O6-C7-O9-C10 178° | 0.00 |
| 2 | C1-C2-N4-C5 -174°; C2-N4-C5-O6 91°; N4-C5-O6-C7 68°; C5-O6-C7-O8 0°; O6-C7-O9-C10 -178° | 0.09 |
| 3 | C1-C2-N4-C5 -178°; C2-N4-C5-O6 92°; N4-C5-O6-C7 68°; C5-O6-C7-O8 -3°; O6-C7-O9-C10 -176° | 1.42 |
| 4 | C1-C2-N4-C5 14°; C2-N4-C5-O6 75°; N4-C5-O6-C7 71°; C5-O6-C7-O8 2°; O6-C7-O9-C10 -180° | 2.04 |
| 5 | C1-C2-N4-C5 -174°; C2-N4-C5-O6 71°; N4-C5-O6-C7 64°; C5-O6-C7-O8 8°; O6-C7-O9-C10 1° | 2.19 |

O/N=C/[C@@H]1CO[C@H]2[C@@H](F)[C@H]21

| conformer | shape | energy above the lowest (kcal/mol) |
| --- | --- | --- |
| 1 | H11-O1-N2-C3 -180°; N2-C3-C4-C5 -127° | 0.00 |
| 2 | H11-O1-N2-C3 179°; N2-C3-C4-C5 115° | 0.53 |
| 3 | H11-O1-N2-C3 -180°; N2-C3-C4-C5 -7° | 1.09 |
| 4 | H11-O1-N2-C3 -180°; N2-C3-C4-C5 115° | 2.10 |
| 5 | H11-O1-N2-C3 -180°; N2-C3-C4-C5 -7° | 2.13 |

O/N=C/[C@@H]1CO[C@H]2[C@H](F)[C@H]21

| conformer | shape | energy above the lowest (kcal/mol) |
| --- | --- | --- |
| 1 | H11-O1-N2-C3 -180°; N2-C3-C4-C5 -124° | 0.00 |
| 2 | H11-O1-N2-C3 179°; N2-C3-C4-C5 115° | 0.82 |
| 3 | H11-O1-N2-C3 -180°; N2-C3-C4-C5 -5° | 1.02 |
| 4 | H11-O1-N2-C3 -179°; N2-C3-C4-C5 -9° | 1.03 |
| 5 | H11-O1-N2-C3 -180°; N2-C3-C4-C5 119° | 1.21 |

CC(=O)CSC[Si](C)(C)C

| conformer | shape | energy above the lowest (kcal/mol) |
| --- | --- | --- |
| 1 | C1-C2-C4-S5 83°; C2-C4-S5-C6 70°; C4-S5-C6-Si7 -167°; S5-C6-Si7-C8 69° | 0.00 |
| 2 | C1-C2-C4-S5 81°; C2-C4-S5-C6 67°; C4-S5-C6-Si7 -179°; S5-C6-Si7-C8 58° | 0.05 |
| 3 | C1-C2-C4-S5 81°; C2-C4-S5-C6 66°; C4-S5-C6-Si7 89°; S5-C6-Si7-C8 -178° | 0.82 |
| 4 | C1-C2-C4-S5 -177°; C2-C4-S5-C6 -67°; C4-S5-C6-Si7 178°; S5-C6-Si7-C8 -62° | 2.34 |
| 5 | C1-C2-C4-S5 -62°; C2-C4-S5-C6 94°; C4-S5-C6-Si7 -179°; S5-C6-Si7-C8 -176° | 2.48 |

COC1=C[C@@H]2C=CC[C@H]1C2

| conformer | shape | energy above the lowest (kcal/mol) |
| --- | --- | --- |
| 1 | C1-O2-C3-C4 -1° | 0.00 |
| 2 | C1-O2-C3-C4 -157° | 4.06 |
| 3 | C1-O2-C3-C4 145° | 5.25 |